**Conformers, computed (isolated molecules, atoms numbered as in the SMILES, hydrogens last, machine-learned potential, ±0.1 kcal/mol)**

C=CC(C=C)N/C=C/C(F)(F)F

{"conformer": "1", "shape": "C1-C2-C3-C4 -112°; C2-C3-C4-C5 -117°; C2-C3-N6-C7 81°; C3-N6-C7-C8 -16°; C7-C8-C9-F10 1°", "energy_above_the_lowest_kcal_per_mol": 0.00}
{"conformer": "2", "shape": "C1-C2-C3-C4 118°; C2-C3-C4-C5 -16°; C2-C3-N6-C7 -75°; C3-N6-C7-C8 -1°; C7-C8-C9-F10 -123°", "energy_above_the_lowest_kcal_per_mol": 0.05}
{"conformer": "3", "shape": "C1-C2-C3-C4 -107°; C2-C3-C4-C5 124°; C2-C3-N6-C7 -76°; C3-N6-C7-C8 13°; C7-C8-C9-F10 -120°", "energy_above_the_lowest_kcal_per_mol": 0.58}
{"conformer": "4", "shape": "C1-C2-C3-C4 12°; C2-C3-C4-C5 -121°; C2-C3-N6-C7 -160°; C3-N6-C7-C8 -158°; C7-C8-C9-F10 117°", "energy_above_the_lowest_kcal_per_mol": 0.97}
{"conformer": "5", "shape": "C1-C2-C3-C4 -9°; C2-C3-C4-C5 121°; C2-C3-N6-C7 -55°; C3-N6-C7-C8 -159°; C7-C8-C9-F10 -126°", "energy_above_the_lowest_kcal_per_mol": 1.56}

C=CC(C=C)N/C=C\C(F)(F)F

{"conformer": "1", "shape": "C1-C2-C3-C4 120°; C2-C3-C4-C5 -12°; C2-C3-N6-C7 -75°; C3-N6-C7-C8 160°; C7-C8-C9-F10 -16°", "energy_above_the_lowest_kcal_per_mol": 0.00}
{"conformer": "2", "shape": "C1-C2-C3-C4 118°; C2-C3-C4-C5 -122°; C2-C3-N6-C7 57°; C3-N6-C7-C8 158°; C7-C8-C9-F10 -127°", "energy_above_the_lowest_kcal_per_mol": 0.47}
{"conformer": "3", "shape": "C1-C2-C3-C4 118°; C2-C3-C4-C5 -9°; C2-C3-N6-C7 69°; C3-N6-C7-C8 -160°; C7-C8-C9-F10 -98°", "energy_above_the_lowest_kcal_per_mol": 0.58}
{"conformer": "4", "shape": "C1-C2-C3-C4 132°; C2-C3-C4-C5 118°; C2-C3-N6-C7 -164°; C3-N6-C7-C8 -157°; C7-C8-C9-F10 133°", "energy_above_the_lowest_kcal_per_mol": 0.73}
{"conformer": "5", "shape": "C1-C2-C3-C4 112°; C2-C3-C4-C5 -112°; C2-C3-N6-C7 -70°; C3-N6-C7-C8 -161°; C7-C8-C9-F10 -101°", "energy_above_the_lowest_kcal_per_mol": 2.13}